(YF3)3 clusters (±0.05 eV), computed

| isomer | shape | neighbours per atom | relative energy (eV) |
| --- | --- | --- | --- |
| A | flattened | 2.5 | 0.0 |
| B | compact | 2.5 | 0.4 |
| C | flattened | 2.5 | 0.8 |
| D | long | 2.2 | 1.0 |
| E | long | 2.5 | 1.0 |

Isomer A (Å):
atom,x,y,z
Y,1.960,-0.048,0.185
F,0.900,-1.220,-1.333
F,0.989,1.248,-1.291
F,3.932,-0.121,0.367
Y,-1.126,0.043,1.594
F,0.633,-1.255,1.443
F,-1.633,-1.147,-0.175
Y,-0.801,0.086,-1.784
F,0.723,1.213,1.485
F,-2.272,0.059,3.211
F,-1.550,1.321,-0.136
F,-1.621,0.142,-3.588

Neighbours:
F: 6 with 2 Y, 3 with 1 Y
Y: 3 with 5 F

Isomer B (Å):
12
Y3F9
F       1.681      1.348      1.411
F      -2.330     -1.229     -2.459
Y      -0.468      1.649      1.110
F       0.476      1.381     -0.853
Y       1.933     -0.121     -0.194
F      -2.068     -2.953      0.353
Y      -1.458     -1.368     -0.679
F       3.862     -0.413     -0.535
F      -2.084      0.574      0.225
F       0.690     -1.471     -1.282
F       0.066     -0.569      1.044
F      -1.072      3.222      2.150

Neighbours:
F: 4 with 2 Y, 4 with 1 Y, 1 with 3 Y
Y: 3 with 5 F

Isomer C (Å):
Y 2.017 0.608 -0.209
F 0.857 -0.978 0.892
F 0.837 -0.077 -1.879
F 3.977 0.375 -0.282
Y -0.554 0.281 1.854
F 1.232 1.417 1.739
F 0.133 2.323 -4.046
Y -0.532 1.603 -2.317
F 1.141 2.377 -1.029
F -1.687 -0.073 3.446
F -1.032 1.030 -0.023
F -2.526 1.517 -2.453

Neighbours:
F: 4 with 2 Y, 4 with 1 Y, 1 with 3 Y
Y: 1 with 6 F, 1 with 4 F, 1 with 5 F